Molecules relaxed and distorted: calculated positions (Å); atoms in the order of the SMILES, hydrogens last

C#CCCC(=S)OCOC(F)(F)F:

Relaxed:
20
positions
C -2.07 -0.34 -1.68
C -1.06 -0.96 -1.90
C 0.19 -1.67 -2.12
C 1.37 -1.00 -1.40
C 1.12 -0.93 0.08
S 1.10 -2.23 1.07
O 0.88 0.32 0.46
C 0.55 0.53 1.82
O 0.37 1.91 1.99
C -0.88 2.37 1.79
F -1.34 2.10 0.57
F -1.75 1.83 2.65
F -0.87 3.67 1.97
H -2.96 0.21 -1.49
H 0.10 -2.70 -1.76
H 0.41 -1.72 -3.19
H 1.52 0.01 -1.79
H 2.27 -1.59 -1.57
H 1.39 0.24 2.45
H -0.34 -0.04 2.08

0.33 eV higher:
20
positions
C -2.07 -0.34 -1.70
C -1.04 -0.93 -1.90
C 0.16 -1.69 -2.07
C 1.40 -0.99 -1.44
C 1.11 -0.93 0.06
S 1.08 -2.23 1.06
O 0.86 0.30 0.43
C 0.52 0.52 1.82
O 0.37 1.89 1.99
C -0.87 2.38 1.78
F -1.33 2.07 0.57
F -1.75 1.87 2.67
F -0.86 3.66 1.92
H -2.98 0.19 -1.47
H 0.10 -2.70 -1.75
H 0.37 -1.69 -3.22
H 1.56 0.00 -1.81
H 2.26 -1.59 -1.60
H 1.38 0.23 2.44
H -0.31 -0.04 2.07

C#CCC(=O)CC(=O)S(C)(=O)=O:

1.74 eV higher:
20
positions
C 1.63 3.70 0.17
C 1.09 2.87 0.77
C 0.36 1.82 1.38
C -0.51 0.97 0.53
O -1.59 0.54 0.71
C 0.08 0.62 -0.89
C -0.43 -0.67 -1.37
O -1.17 -0.85 -2.20
S 0.27 -2.01 -0.37
C -1.21 -3.10 0.05
O 0.79 -1.57 0.87
O 1.11 -2.70 -1.31
H 2.20 4.59 -0.26
H 1.06 1.06 1.85
H -0.28 2.08 2.27
H 1.22 0.67 -0.90
H -0.33 1.51 -1.57
H -1.58 -3.32 -0.97
H -0.82 -3.85 0.51
H -1.76 -2.42 0.65

Relaxed:
20
positions
C 1.63 3.77 0.25
C 1.06 2.87 0.81
C 0.35 1.76 1.44
C -0.51 0.98 0.47
O -1.61 0.58 0.77
C 0.08 0.69 -0.90
C -0.44 -0.65 -1.35
O -1.25 -0.88 -2.19
S 0.28 -2.06 -0.39
C -1.14 -3.02 -0.02
O 0.81 -1.51 0.83
O 1.14 -2.78 -1.28
H 2.13 4.58 -0.23
H 1.07 1.05 1.85
H -0.28 2.11 2.26
H 1.16 0.69 -0.86
H -0.26 1.45 -1.61
H -1.61 -3.32 -0.96
H -0.78 -3.89 0.52
H -1.81 -2.42 0.59

O=C(Cc1ccc(C(F)(F)F)cc1)SC[N+](=O)[O-]:

Relaxed:
26
positions
O 2.98 0.04 -1.06
C 2.17 0.84 -0.67
C 1.81 1.06 0.78
C 0.50 0.38 1.11
C 0.28 -0.94 0.73
C -0.93 -1.56 1.04
C -1.91 -0.86 1.72
C -3.23 -1.50 2.02
F -3.68 -1.16 3.23
F -3.17 -2.84 1.98
F -4.17 -1.13 1.14
C -1.70 0.46 2.10
C -0.50 1.08 1.79
S 1.21 1.86 -1.79
C 1.77 1.14 -3.31
N 1.04 -0.13 -3.70
O 1.16 -0.45 -4.87
O 0.44 -0.75 -2.84
H 2.63 0.64 1.37
H 1.74 2.13 0.97
H 1.04 -1.48 0.19
H -1.10 -2.59 0.74
H -2.47 1.00 2.63
H -0.33 2.11 2.08
H 2.81 0.84 -3.23
H 1.62 1.83 -4.13

7.97 eV higher:
26
positions
O 2.90 0.21 -1.14
C 2.15 0.83 -0.67
C 1.89 1.01 0.74
C 0.43 0.25 1.06
C 0.29 -0.93 0.66
C -0.98 -1.49 1.11
C -1.87 -0.96 1.66
C -3.12 -1.56 2.00
F -3.67 -1.08 3.16
F -3.24 -2.71 1.91
F -4.10 -1.11 1.26
C -1.59 0.49 2.13
C -0.53 1.12 1.75
S 1.10 2.01 -1.87
C 1.73 1.13 -3.31
N 1.07 -0.12 -3.56
O 1.24 -0.38 -4.90
O 0.48 -0.71 -2.93
H 2.64 0.71 1.47
H 1.80 2.00 0.93
H 1.04 -1.53 0.24
H -1.14 -2.58 0.78
H -2.39 0.92 2.70
H -0.45 2.28 2.04
H 2.76 0.80 -3.31
H 1.68 1.79 -4.15